**Proton affinities, calculated (gas phase, 298.15 K, from a machine-learned potential, ±0.5 kcal/mol)**

NNc1n[nH]nc1N

ion formed,atom,proton affinity (kcal/mol)
NNc1[nH+][nH]nc1N,N,216.2
NNc1n[nH][nH+]c1N,N,216.2
NNc1n[nH]nc1[NH3+],N,214.8
Nc1n[nH]nc1N[NH3+],N,212.9
N[NH2+]c1n[nH]nc1N,N,207.5

COC(=O)C1CCCC(F)O1

ion formed,atom,proton affinity (kcal/mol)
COC(=[OH+])C1CCCC(F)O1,O,205.8
COC(=O)C1CCCC(F)[OH+]1,O,196.1
C[OH+]C(=O)C1CCCC(F)O1,O,189.5